Isomers, calculated (gas phase, 298.15 K):

**C19H34FN2OP (±0.3 kcal/mol)**

isomer: ΔH relative to the lowest isomer listed (kcal/mol)
C#CCC(C)(C)[C@]1(/C=N/O)CN[C@@](F)(CC(C)(C)C)[C@@H](P(C)C)C1: 2.2
C#CCC(C)(C)[C@]1(/C=N/O)CN[C@@](F)(CC(C)(C)C)[C@H](P(C)C)C1: 1.1
C#CCC(C)(C)[C@]1(/C=N/O)CN[C@](F)(CC(C)(C)C)[C@H](P(C)C)C1: 0.0

**C12H19N3O5S (±0.9 kcal/mol)**

NN[C@H](CO)[C@@H]1CC[C@@H](C(=O)C#CS(=O)(=O)CC(N)=O)C1: 39.3
CCO[C@H]1CCO[C@@H](C=O)C[C@@H]1S(=O)(=O)Nc1cnc[nH]1: 0.0

**C9H15F2P (±0.2 kcal/mol)**

CP(C)[C@H]1CCC=C[C@H]1C(F)F: 1.4
CP(C)[C@H]1CCC=C[C@@H]1C(F)F: 0.0

**C3H5N3OS (±0.4 kcal/mol)**

C[S@](=O)/C=C/N=[N+]=[N-]: 46.9
ONc1cn[nH]c1S: 28.9
COCc1nnns1: 20.4
CSCC(=O)N=[N+]=[N-]: 10.0
OCc1n[nH]nc1S: 0.0

**C16H28N2O4S (±0.3 kcal/mol)**

O=S(=O)(N[C@H]1CCCOC1)[C@]12C[C@@H]3CNCC[C@@H]3C[C@@H]1CCO2: 10.6
O=S(=O)(N[C@H]1CCCOC1)[C@]12C[C@H]3CNCC[C@@H]3C[C@H]1CCO2: 5.5
O=S(=O)(N[C@H]1CCCOC1)[C@]12C[C@H]3CNCC[C@@H]3C[C@@H]1CCO2: 4.2
O=S(=O)(N[C@H]1CCCOC1)[C@]12C[C@@H]3CNCC[C@H]3C[C@H]1CCO2: 0.0

**C6H10O5S (±0.2 kcal/mol)**

CS(=O)(=O)/C=C\C(=O)OCCO: 0.2
CS(=O)(=O)/C=C/C(=O)OCCO: 0.0